Tautomers (computed, isolated molecules, 298.15 K, ±2 kJ/mol):

tautomer A: tautomer B, ΔH (A to B) (kJ/mol), ΔG (A to B) (kJ/mol)
C#CCCCC(=O)O: C#CCCC=C(O)O, 103, 104
O=C(O)C1CCCC(C(=O)O)O1: OC(O)=C1CCCC(=C(O)O)O1, 207, 200
O=C(O)C1CCCC(C(=O)O)O1: O=C(O)C1CCCC(=C(O)O)O1, 89, 92